## Geometry and vibrations (computed, isolated molecules, Å, at the energy minimum)

### COC(=O)[C@@]12CCCS[C@@]1(C(=O)Oc1ccccc1)SCN[C@H]2F, C16H18FNO4S2

42
C16H18FNO4S2
C -1.3654 -0.6947 4.9776
O -0.5715 -0.7098 3.7845
C -0.8733 0.2562 2.9136
O -1.7308 1.0783 3.1260
C 0.0529 0.2723 1.6915
C 1.0338 -0.9164 1.6698
C 0.3973 -2.3043 1.5442
C -0.6005 -2.4436 0.4034
S -1.9092 -1.1906 0.4608
C -0.7966 0.2389 0.3794
C 0.0682 0.2388 -0.8843
O 1.1427 0.7758 -0.9674
O -0.5474 -0.3631 -1.9197
C 0.0427 -0.2167 -3.1753
C 0.0947 1.0290 -3.7796
C 0.6225 1.1262 -5.0609
C 1.0825 -0.0100 -5.7206
C 1.0140 -1.2502 -5.0976
C 0.4912 -1.3595 -3.8127
S -1.8401 1.7110 0.0948
C -0.5550 2.9724 0.4803
N 0.0850 2.8052 1.7545
C 0.8552 1.5981 1.8248
F 1.4526 1.5721 3.0730
H -1.2428 0.2515 5.4973
H -0.9947 -1.5163 5.5793
H -2.4142 -0.8360 4.7305
H 1.7192 -0.7505 0.8371
H 1.6277 -0.8822 2.5808
H -0.0981 -2.5618 2.4763
H 1.1987 -3.0305 1.3892
H -1.1191 -3.4000 0.4588
H -0.1178 -2.3862 -0.5731
H -0.2737 1.8972 -3.2524
H 0.6716 2.0907 -5.5454
H 1.4901 0.0719 -6.7176
H 1.3653 -2.1351 -5.6082
H 0.4221 -2.3136 -3.3106
H 0.1945 2.9590 -0.3090
H -1.0912 3.9177 0.4503
H -0.6183 2.7852 2.4862
H 1.6353 1.6237 1.0699

Vibrational wavenumbers, cm⁻¹: 15, 26, 44, 58, 88, 101, 112, 134, 148, 161, 174, 182, 193, 206, 216, 226, 260, 278, 293, 299, 312, 328, 350, 356, 377, 417, 420, 434, 438, 495, 507, 521, 540, 568, 608, 623, 658, 663, 688, 700, 710, 752, 794, 808, 828, 840, 844, 853, 868, 885, 898, 922, 925, 947, 981, 983, 1003, 1010, 1022, 1033, 1044, 1056, 1082, 1094, 1096, 1114, 1125, 1163, 1172, 1173, 1181, 1184, 1195, 1221, 1229, 1234, 1244, 1272, 1293, 1310, 1314, 1323, 1324, 1347, 1370, 1388, 1392, 1409, 1476, 1477, 1479, 1491, 1493, 1496, 1506, 1507, 1528, 1540, 1644, 1650, 1768, 1771, 3041, 3054, 3063, 3067, 3072, 3106, 3117, 3132, 3138, 3140, 3152, 3180, 3187, 3194, 3203, 3208, 3215, 3500
Zero-point energy: 8.931 eV
Entropy at 298.15 K (vibrations below 60 cm^-1 counted as 60): 639.1 J/(mol K)
Rotational constants (GHz): 0.437, 0.148, 0.134

### COC(=O)[C@@]12CCCS[C@]1(C(=O)Oc1ccccc1)SCN[C@@H]2F, C16H18FNO4S2

42
C16H18FNO4S2
C -1.5079 -2.7009 2.6080
O -1.6042 -1.2903 2.3643
C -1.0452 -0.8928 1.2222
O -0.4953 -1.6470 0.4559
C -1.2241 0.5995 0.9502
C -1.5722 1.3952 2.2184
C -0.4995 1.4213 3.2979
C 0.7836 2.0406 2.7845
S 1.4899 1.0845 1.4257
C 0.0849 1.1139 0.2651
C 0.4667 0.2965 -0.9784
O -0.2548 0.1401 -1.9255
O 1.7360 -0.1365 -0.9164
C 2.1893 -0.9252 -1.9765
C 1.6606 -2.1914 -2.1674
C 2.1831 -2.9777 -3.1868
C 3.2156 -2.4989 -3.9887
C 3.7299 -1.2257 -3.7737
C 3.2139 -0.4252 -2.7591
S -0.1023 2.8360 -0.3238
C -1.6949 2.6589 -1.2281
N -2.7471 2.0363 -0.4684
C -2.4231 0.7069 -0.0461
F -3.5337 0.1992 0.5987
H -2.0076 -3.2508 1.8154
H -1.9998 -2.8629 3.5596
H -0.4646 -3.0014 2.6526
H -1.7668 2.4280 1.9258
H -2.4956 0.9847 2.6201
H -0.8727 2.0099 4.1389
H -0.3009 0.4146 3.6646
H 1.5650 2.0339 3.5441
H 0.6282 3.0712 2.4651
H 0.8593 -2.5354 -1.5299
H 1.7826 -3.9672 -3.3540
H 3.6173 -3.1174 -4.7783
H 4.5316 -0.8513 -4.3939
H 3.5942 0.5678 -2.5692
H -1.9797 3.6748 -1.4906
H -1.5117 2.0846 -2.1304
H -3.0025 2.6026 0.3307
H -2.2255 0.0968 -0.9221

Vibrational wavenumbers, cm⁻¹: 22, 34, 47, 60, 77, 102, 112, 142, 159, 163, 164, 174, 177, 204, 215, 234, 261, 280, 289, 307, 312, 334, 355, 358, 373, 399, 418, 426, 432, 470, 507, 534, 547, 574, 622, 637, 662, 672, 701, 702, 722, 744, 766, 782, 818, 846, 847, 850, 866, 868, 910, 922, 932, 950, 976, 986, 997, 1004, 1020, 1033, 1045, 1074, 1084, 1086, 1093, 1106, 1115, 1163, 1172, 1174, 1182, 1185, 1196, 1223, 1225, 1233, 1256, 1286, 1297, 1310, 1324, 1327, 1343, 1349, 1376, 1391, 1402, 1405, 1467, 1477, 1478, 1488, 1491, 1495, 1497, 1506, 1512, 1528, 1643, 1650, 1769, 1788, 3040, 3054, 3057, 3067, 3090, 3096, 3112, 3127, 3145, 3152, 3160, 3184, 3186, 3195, 3206, 3213, 3218, 3533
Zero-point energy: 8.936 eV
Entropy at 298.15 K (vibrations below 60 cm^-1 counted as 60): 640.6 J/(mol K)
Rotational constants (GHz): 0.337, 0.163, 0.152

### NN[C@@]1(F)CC[C@@]23CCC[C@@]2(S)CCN[C@@H]3S1, C11H20FN3S2

37
C11H20FN3S2
N -0.1746 4.2306 -0.1549
N -0.8963 3.0930 -0.6150
C -0.1031 2.2551 -1.4504
F 0.3206 2.9723 -2.5828
C 1.1522 1.7452 -0.7618
C 0.9676 0.6739 0.3264
C 0.1709 -0.5490 -0.2011
C 1.0914 -1.2652 -1.1962
C 2.0920 -1.9856 -0.2407
C 1.4195 -2.0429 1.1670
C -0.0267 -1.6862 0.8452
S -0.7662 -3.2563 0.1364
C -1.0618 -1.2552 1.8668
C -2.4358 -1.0743 1.1393
N -2.3542 -0.7806 -0.3049
C -1.2082 0.0636 -0.5281
S -1.1862 0.9454 -2.1162
H -0.1944 4.9712 -0.8457
H -0.6238 4.5583 0.6870
H -1.7448 3.3368 -1.1137
H 1.7991 1.3702 -1.5517
H 1.6394 2.6154 -0.3244
H 1.9683 0.3965 0.6536
H 0.4612 1.1157 1.1869
H 1.5984 -0.5910 -1.8796
H 0.5364 -1.9784 -1.8011
H 2.3319 -2.9836 -0.6057
H 3.0351 -1.4441 -0.1898
H 1.5148 -3.0154 1.6455
H 1.8491 -1.3009 1.8401
H 0.3724 -3.8408 -0.2426
H -0.7471 -0.3100 2.3135
H -1.1636 -1.9841 2.6702
H -2.9809 -0.2597 1.6175
H -3.0346 -1.9761 1.2533
H -2.2723 -1.6415 -0.8283
H -1.3457 0.8776 0.1861

Vibrational wavenumbers, cm⁻¹: 60, 89, 127, 133, 190, 195, 214, 235, 241, 259, 266, 288, 302, 319, 339, 350, 364, 390, 395, 416, 458, 468, 488, 521, 526, 585, 615, 643, 681, 708, 733, 788, 798, 814, 816, 863, 870, 884, 893, 912, 922, 931, 965, 980, 990, 995, 1008, 1036, 1050, 1078, 1089, 1113, 1133, 1154, 1158, 1170, 1182, 1213, 1223, 1239, 1246, 1264, 1273, 1279, 1299, 1302, 1313, 1324, 1328, 1340, 1345, 1365, 1378, 1389, 1434, 1480, 1489, 1492, 1500, 1504, 1508, 1516, 1524, 1529, 1674, 2723, 3041, 3044, 3050, 3054, 3060, 3065, 3078, 3092, 3094, 3099, 3105, 3114, 3116, 3129, 3146, 3480, 3493, 3535, 3597
Zero-point energy: 8.622 eV
Entropy at 298.15 K (vibrations below 60 cm^-1 counted as 60): 514.0 J/(mol K)
Rotational constants (GHz): 0.732, 0.290, 0.267

### NN[C@@]1(F)CC[C@@]23CCC[C@@]2(S)CCN[C@H]3S1, C11H20FN3S2

37
C11H20FN3S2
N 3.8307 -1.0319 1.3802
N 2.9270 0.0540 1.2062
C 2.6310 0.4082 -0.1459
F 3.8268 0.6339 -0.8547
C 1.8749 -0.6683 -0.8899
C 0.4650 -0.8967 -0.3476
C -0.4486 0.3452 -0.4476
C -0.7514 0.6218 -1.9226
C -1.8328 -0.4295 -2.2867
C -2.4142 -0.9508 -0.9458
C -1.8777 0.0296 0.0945
S -2.9767 1.5286 0.0660
C -1.8265 -0.3874 1.5552
C -1.1276 0.7180 2.3632
N 0.1534 1.1719 1.8247
C 0.1405 1.4798 0.3992
S 1.7788 2.0069 -0.1704
H 4.5134 -1.0450 0.6301
H 3.3040 -1.8928 1.3524
H 3.2999 0.8599 1.6908
H 1.8606 -0.3826 -1.9394
H 2.4454 -1.5967 -0.8204
H 0.5487 -1.2259 0.6877
H 0.0266 -1.7245 -0.9041
H 0.1271 0.5471 -2.5583
H -1.1364 1.6353 -2.0327
H -1.4016 -1.2488 -2.8600
H -2.6082 0.0099 -2.9129
H -3.5011 -0.9965 -0.9390
H -2.0470 -1.9534 -0.7226
H -3.3626 1.4216 -1.2087
H -2.8338 -0.5510 1.9415
H -1.2827 -1.3294 1.6453
H -0.9513 0.3836 3.3848
H -1.7934 1.5818 2.4287
H 0.8870 0.5001 2.0134
H -0.4671 2.3742 0.2453

Vibrational wavenumbers, cm⁻¹: 75, 97, 139, 146, 172, 184, 202, 218, 237, 248, 282, 288, 295, 338, 340, 367, 378, 383, 408, 419, 443, 464, 474, 514, 529, 567, 610, 655, 674, 704, 734, 782, 792, 807, 834, 854, 881, 885, 908, 914, 922, 936, 960, 977, 990, 1010, 1018, 1026, 1052, 1081, 1090, 1124, 1138, 1154, 1164, 1172, 1193, 1212, 1223, 1232, 1242, 1263, 1274, 1278, 1283, 1309, 1313, 1324, 1333, 1338, 1348, 1371, 1384, 1388, 1392, 1485, 1490, 1492, 1500, 1503, 1507, 1511, 1523, 1524, 1679, 2714, 3036, 3043, 3050, 3054, 3058, 3062, 3067, 3073, 3089, 3096, 3099, 3106, 3115, 3120, 3131, 3473, 3517, 3537, 3587
Zero-point energy: 8.616 eV
Entropy at 298.15 K (vibrations below 60 cm^-1 counted as 60): 511.7 J/(mol K)
Rotational constants (GHz): 0.729, 0.295, 0.274